Proton affinities, calculated (gas phase, 298.15 K, from a machine-learned potential, ±3 kJ/mol):

FC(F)(F)Oc1ccc(-c2cccs2)cc1

{"ion_formed": "FC(F)(F)[OH+]c1ccc(-c2cccs2)cc1", "atom": "O", "proton_affinity_kj_per_mol": 700}

CC(C)(C)C1C=COC1

{"ion_formed": "CC(C)(C)C1C=C[OH+]C1", "atom": "O", "proton_affinity_kj_per_mol": 800}

c1ccc(Cc2ccc(C3CC3)nc2)cc1

{"ion_formed": "c1ccc(Cc2ccc(C3CC3)[nH+]c2)cc1", "atom": "N", "proton_affinity_kj_per_mol": 970}

C#CC1Cc2nnn(C(F)F)c2CC1[N+](=O)[O-]

{"ion_formed": "C#CC1Cc2[nH+]nn(C(F)F)c2CC1[N+](=O)[O-]", "atom": "N", "proton_affinity_kj_per_mol": 895}
{"ion_formed": "C#CC1Cc2n[nH+]n(C(F)F)c2CC1[N+](=O)[O-]", "atom": "N", "proton_affinity_kj_per_mol": 837}

CN(C)c1nc(N)cc(CO)c1C=NO

{"ion_formed": "C[NH+](C)c1nc(N)cc(CO)c1C=NO", "atom": "N", "proton_affinity_kj_per_mol": 986}
{"ion_formed": "CN(C)c1[nH+]c(N)cc(CO)c1C=NO", "atom": "N", "proton_affinity_kj_per_mol": 958}
{"ion_formed": "CN(C)c1nc([NH3+])cc(CO)c1C=NO", "atom": "N", "proton_affinity_kj_per_mol": 890}

Clc1ccc(Cl)c(COC2(Cl)CCS2)c1

{"ion_formed": "Clc1ccc(Cl)c(C[OH+]C2(Cl)CCS2)c1", "atom": "O", "proton_affinity_kj_per_mol": 804}